Distorted molecules, computed positions (Å) and forces (eV/Å, ±0.009). Atoms in the order of the SMILES, hydrogens last

**O=C/C=N/Cc1cccs1**

Energy above the relaxed shape: 3.40 eV

atom,x (Å),y (Å),z (Å),Fx (eV/Å),Fy (eV/Å),Fz (eV/Å)
O1,0.57,3.13,3.45,0.08,-0.20,-0.21
C2,0.35,2.01,3.04,0.55,-0.96,2.32
C3,-0.34,1.68,1.86,-2.00,-3.21,-4.73
N4,-0.50,0.42,1.43,1.15,2.47,2.50
C5,-1.20,0.18,0.14,5.95,0.12,2.21
C6,-0.26,-0.59,-0.68,0.44,-2.62,2.62
C7,0.08,-0.47,-1.91,-0.23,3.21,-9.23
C8,0.86,-1.43,-2.69,-1.81,-2.40,11.85
C9,1.17,-2.57,-1.68,-3.48,7.05,-3.79
S10,0.54,-2.06,-0.24,-0.41,-1.04,3.37
H11,0.55,1.06,3.56,0.61,0.50,0.56
H12,-0.71,2.46,1.22,-0.17,0.71,-0.17
H13,-1.97,-0.32,0.44,-4.77,-2.92,1.02
H14,-1.38,1.11,-0.15,-1.29,3.55,-2.56
H15,-0.40,0.42,-2.54,1.12,-1.68,1.24
H16,1.02,-1.40,-3.62,1.47,0.25,-6.85
H17,1.99,-3.13,-1.74,2.78,-2.83,-0.15

**C=CO[C@H](/C=C\c1ccccc1)CCl**

Energy above the relaxed shape: 0.38 eV

atom,x (Å),y (Å),z (Å),Fx (eV/Å),Fy (eV/Å),Fz (eV/Å)
C1,2.06,1.45,0.97,-0.04,-0.49,-0.39
C2,3.00,0.74,0.35,0.07,-1.88,-1.44
O3,2.84,-0.43,-0.57,1.82,3.85,3.05
C4,1.52,-0.71,-0.78,-0.99,-1.04,-0.78
C5,0.97,-1.55,0.34,-0.22,-0.02,0.05
C6,-0.21,-1.41,0.94,0.05,-0.06,0.03
C7,-1.25,-0.41,0.63,-0.04,0.02,-0.01
C8,-1.92,0.21,1.70,0.01,-0.01,0.00
C9,-2.88,1.18,1.47,0.00,0.00,0.01
C10,-3.20,1.54,0.16,-0.01,0.01,-0.04
C11,-2.57,0.92,-0.90,0.00,-0.02,0.04
C12,-1.60,-0.06,-0.67,0.01,0.01,0.02
C13,1.60,-1.53,-2.06,-0.73,-0.27,-0.28
Cl14,2.03,-0.52,-3.46,-0.01,0.00,0.00
H15,2.37,2.27,1.59,0.07,0.02,0.01
H16,1.00,1.24,0.89,0.01,0.01,0.01
H17,4.05,0.97,0.47,-0.05,-0.23,-0.18
H18,0.91,0.17,-0.96,0.07,0.09,0.01
H19,1.65,-2.32,0.70,0.01,0.02,-0.01
H20,-0.42,-2.06,1.78,-0.01,0.01,0.01
H21,-1.67,-0.07,2.71,0.00,0.00,-0.01
H22,-3.37,1.66,2.30,0.00,0.00,0.00
H23,-3.95,2.30,-0.02,0.00,0.00,0.01
H24,-2.83,1.18,-1.92,-0.01,0.01,-0.01
H25,-1.14,-0.56,-1.51,0.01,-0.01,-0.01
H26,0.64,-1.99,-2.27,0.00,-0.06,-0.12
H27,2.36,-2.30,-1.96,-0.01,0.03,0.04

**COC/C=C/c1cccc(C)c1**

Energy above the relaxed shape: 0.53 eV

atom,x (Å),y (Å),z (Å),Fx (eV/Å),Fy (eV/Å),Fz (eV/Å)
C1,-3.40,-2.20,0.72,-0.02,0.01,-0.01
O2,-3.12,-1.66,1.99,0.02,0.01,0.02
C3,-1.73,-1.68,2.28,-0.01,-0.01,-0.01
C4,-0.95,-0.71,1.46,0.01,0.00,-0.01
C5,0.06,-1.07,0.65,-0.02,0.02,0.01
C6,0.88,-0.19,-0.18,0.00,0.03,-0.01
C7,1.90,-0.75,-0.95,0.01,-0.03,0.00
C8,2.71,0.04,-1.75,0.00,0.01,-0.01
C9,2.50,1.41,-1.80,0.04,0.07,-0.04
C10,1.48,2.00,-1.05,-0.17,0.02,0.19
C11,1.24,3.49,-1.12,-2.12,1.01,2.42
C12,0.69,1.19,-0.25,-0.01,-0.06,0.01
H13,-4.48,-2.15,0.59,0.02,-0.01,0.00
H14,-2.91,-1.64,-0.08,-0.01,0.00,0.00
H15,-3.08,-3.25,0.66,0.00,-0.01,-0.01
H16,-1.66,-1.43,3.34,0.00,0.00,0.01
H17,-1.33,-2.69,2.14,-0.01,0.01,0.00
H18,-1.25,0.33,1.54,-0.01,0.00,0.00
H19,0.31,-2.13,0.60,0.01,-0.02,-0.01
H20,2.07,-1.82,-0.91,0.00,0.01,0.00
H21,3.50,-0.40,-2.34,-0.01,0.01,0.01
H22,3.13,2.04,-2.42,-0.01,-0.02,0.01
H23,0.42,3.88,-0.19,2.52,-1.17,-2.86
H24,2.18,4.04,-1.00,-0.12,0.05,0.15
H25,0.82,3.76,-2.09,-0.14,0.06,0.14
H26,-0.10,1.65,0.34,0.01,0.01,0.00

**C#CCc1ccc(C)[nH]1**

Energy above the relaxed shape: 0.57 eV

atom,x (Å),y (Å),z (Å),Fx (eV/Å),Fy (eV/Å),Fz (eV/Å)
C1,-1.80,2.39,-1.92,-0.01,0.00,0.00
C2,-0.70,1.89,-1.84,0.03,0.00,-0.01
C3,0.62,1.29,-1.69,-0.03,0.00,0.01
C4,0.63,0.15,-0.71,0.05,-0.06,-0.02
C5,1.35,-1.01,-0.69,0.02,-0.02,0.00
C6,1.00,-1.70,0.51,0.05,0.10,-0.18
C7,0.07,-0.95,1.17,0.13,-1.14,0.87
C8,-0.62,-1.30,2.50,-2.94,8.54,-3.51
N9,-0.14,0.18,0.42,-0.27,-0.02,0.41
H10,-2.76,2.82,-2.02,-0.01,0.01,0.00
H11,0.97,0.92,-2.66,0.00,0.00,0.01
H12,1.32,2.07,-1.38,0.01,0.01,0.00
H13,2.06,-1.32,-1.44,0.01,0.00,-0.02
H14,1.38,-2.65,0.84,0.00,0.01,0.00
H15,-1.74,-1.22,2.30,1.16,-0.62,0.44
H16,-0.35,-2.14,2.87,1.81,-5.46,2.36
H17,-0.44,-0.41,3.18,0.00,-1.36,-0.36
H18,-0.83,0.89,0.61,0.00,0.00,-0.02

**NC(=O)/C=C\[C@H]1C[C@@H]1CC(=O)O**

Energy above the relaxed shape: 0.54 eV

atom,x (Å),y (Å),z (Å),Fx (eV/Å),Fy (eV/Å),Fz (eV/Å)
N1,1.77,0.58,-3.28,-0.01,0.01,0.01
C2,1.11,0.36,-2.11,0.03,-0.03,-0.03
O3,0.22,1.12,-1.74,-0.02,0.02,0.01
C4,1.57,-0.82,-1.35,-0.03,0.02,0.01
C5,0.86,-1.38,-0.35,0.01,-0.02,-0.03
C6,-0.47,-0.96,0.10,0.11,0.01,0.08
C7,-1.23,-1.78,1.11,0.10,-0.04,0.09
C8,-0.62,-0.48,1.53,2.96,-0.25,2.04
C9,-1.49,0.73,1.80,0.17,-0.03,0.12
C10,-0.69,2.02,1.83,0.01,-0.02,-0.04
O11,-0.65,2.73,2.80,-0.01,0.02,0.03
O12,0.00,2.34,0.73,-0.01,0.03,0.04
H13,2.47,-0.05,-3.61,-0.01,0.00,0.00
H14,1.50,1.37,-3.83,0.00,0.00,0.00
H15,2.53,-1.23,-1.61,0.02,-0.01,0.00
H16,1.31,-2.21,0.17,-0.01,0.00,0.01
H17,-1.06,-0.41,-0.62,0.01,0.03,0.00
H18,-0.77,-2.69,1.47,-0.01,0.00,-0.01
H19,-2.30,-1.83,0.99,-0.01,0.02,0.02
H20,0.44,-0.57,2.27,-3.33,0.31,-2.30
H21,-1.98,0.64,2.77,0.00,0.00,0.00
H22,-2.26,0.80,1.03,0.01,-0.03,-0.03
H23,-0.09,1.71,0.00,0.00,-0.03,-0.03

**FC(F)(F)c1ccc([C@H]2C[C@H]2CCl)cc1**

Energy above the relaxed shape: 0.53 eV

atom,x (Å),y (Å),z (Å),Fx (eV/Å),Fy (eV/Å),Fz (eV/Å)
F1,4.05,0.87,2.21,0.01,-0.01,0.01
C2,3.48,1.37,1.10,-0.03,0.02,0.00
F3,3.39,2.69,1.28,0.01,0.00,0.00
F4,4.32,1.15,0.09,0.00,0.00,0.00
C5,2.14,0.75,0.85,0.01,-0.01,0.00
C6,2.06,-0.48,0.20,0.00,-0.02,-0.01
C7,0.83,-1.08,0.00,0.01,-0.01,0.00
C8,-0.35,-0.46,0.45,0.00,0.00,0.01
C9,-1.66,-1.14,0.22,0.02,0.03,0.02
C10,-2.92,-0.35,0.06,0.01,-0.02,-0.01
C11,-2.34,-1.08,-1.12,-0.16,0.05,-0.16
C12,-1.75,-0.27,-2.23,-2.44,1.01,-2.31
Cl13,-0.62,-1.26,-3.21,-0.11,0.08,0.05
C14,-0.25,0.76,1.11,0.00,0.01,0.01
C15,0.98,1.37,1.31,0.02,0.00,0.00
H16,2.96,-0.96,-0.16,-0.01,0.01,0.00
H17,0.76,-2.02,-0.52,0.00,0.00,0.00
H18,-1.76,-2.09,0.74,0.01,0.00,-0.02
H19,-2.84,0.73,0.05,0.00,0.00,-0.01
H20,-3.83,-0.73,0.50,0.00,0.00,0.00
H21,-2.85,-1.98,-1.44,0.01,0.01,0.00
H22,-2.67,0.15,-3.05,2.76,-1.24,2.56
H23,-1.18,0.57,-1.85,-0.11,0.09,-0.14
H24,-1.15,1.24,1.47,0.00,0.00,-0.01
H25,1.04,2.32,1.82,-0.01,0.00,0.00

**O=C[C@H](O)/C=C\C(=O)O**

Energy above the relaxed shape: 4.12 eV

atom,x (Å),y (Å),z (Å),Fx (eV/Å),Fy (eV/Å),Fz (eV/Å)
O1,0.34,-1.49,-2.56,0.51,-1.81,-2.63
C2,0.15,-1.42,-1.40,-2.54,9.48,-3.25
C3,-0.52,0.14,-1.02,0.96,1.13,-0.34
O4,-0.73,0.97,-2.31,1.52,-5.18,1.04
C5,0.44,1.17,-0.14,-6.12,-6.62,-0.40
C6,0.70,1.01,1.11,-3.64,-5.23,0.86
C7,-0.03,-0.16,1.89,-1.29,4.34,-2.26
O8,-0.85,-0.95,1.43,2.15,0.17,1.02
O9,-0.01,0.24,3.17,-1.17,-4.18,1.17
H10,0.46,-1.96,-0.69,1.93,-4.65,5.25
H11,-1.45,-0.26,-0.58,-0.11,1.22,0.00
H12,-0.39,0.18,-2.93,-1.02,2.48,0.99
H13,1.02,1.53,-0.79,4.14,4.14,-4.66
H14,1.46,1.47,1.51,3.81,2.46,2.76
H15,-0.51,-0.59,3.51,0.87,2.25,0.46

**CCC/C(F)=N\O**

Energy above the relaxed shape: 0.62 eV

atom,x (Å),y (Å),z (Å),Fx (eV/Å),Fy (eV/Å),Fz (eV/Å)
C1,-0.17,1.44,-0.86,0.01,0.01,-0.02
C2,-0.55,1.09,0.57,-0.01,-0.01,0.03
C3,0.10,-0.21,1.05,-0.03,0.02,0.00
C4,-0.36,-1.38,0.26,0.00,0.00,0.00
F5,-1.65,-1.70,0.47,-0.02,0.00,0.01
N6,0.23,-2.11,-0.59,0.03,-0.08,-0.09
O7,1.56,-1.69,-0.76,1.80,-3.35,-3.46
H8,-0.46,0.65,-1.55,0.00,0.00,0.01
H9,-0.64,2.36,-1.18,0.00,-0.01,0.00
H10,0.91,1.56,-0.95,-0.01,-0.01,0.00
H11,-1.64,0.99,0.65,0.02,0.00,0.00
H12,-0.25,1.88,1.25,0.00,-0.01,-0.01
H13,1.18,-0.15,0.96,0.03,0.00,0.00
H14,-0.15,-0.40,2.09,0.01,0.00,0.00
H15,1.94,-2.45,-1.53,-1.81,3.41,3.52